Calculated proton affinities (gas phase, 298.15 K, ±0.4 kcal/mol)

CCC(Br)C(=O)OC:

ion formed: atom; proton affinity (kcal/mol)
- CCC(Br)C(=[OH+])OC: O; 197.9
- CCC(Br)C(=O)[OH+]C: O; 178.7

CCC(Br)C(C)=O:

- CCC(Br)C(C)=[OH+]: O; 196.5